Distorted molecules: calculated positions (Å), relaxed positions (Å), forces (eV/Å, ±0.009) and work on the way back, half of force times distance (eV); atoms in the order of the SMILES, hydrogens last

## COC(=O)[C@@H]1C=C[C@@H](c2ccc(Cl)cc2)C=C1

atom x y z x0 y0 z0 Fx Fy Fz work
C1 1.02 -3.02 -4.40 0.99 -3.04 -4.39 -0.81 -0.47 0.00 0.02
O2 1.20 -2.24 -3.22 1.21 -2.24 -3.22 1.15 -0.46 -0.22 0.01
C3 0.34 -1.25 -3.09 0.32 -1.25 -3.05 2.96 -0.16 4.57 0.06
O4 -0.54 -1.03 -3.79 -0.58 -1.02 -3.82 -4.07 1.13 -3.72 0.14
C5 0.62 -0.48 -1.76 0.62 -0.47 -1.78 0.94 0.32 -1.72 0.02
C6 0.53 -1.38 -0.61 0.52 -1.37 -0.58 -1.11 -0.04 2.18 0.04
C7 -0.23 -1.10 0.48 -0.24 -1.10 0.47 0.45 -0.29 -1.00 0.00
C8 -1.07 0.14 0.62 -1.07 0.15 0.62 -0.77 0.08 0.09 0.00
C9 -0.65 0.92 1.89 -0.65 0.92 1.86 -1.39 -1.23 -1.21 0.02
C10 0.60 1.46 1.95 0.62 1.48 1.93 1.39 0.47 -0.37 0.02
C11 1.00 2.17 3.07 1.02 2.18 3.06 2.24 0.54 -1.07 0.03
C12 0.14 2.31 4.11 0.14 2.31 4.13 -0.09 0.32 1.22 0.01
Cl13 0.68 3.18 5.52 0.64 3.17 5.55 -0.21 -0.05 -0.06 0.00
C14 -1.11 1.74 4.07 -1.13 1.76 4.08 -1.71 0.26 1.99 0.03
C15 -1.52 1.05 2.96 -1.52 1.06 2.94 0.31 0.07 -0.39 0.00
C16 -0.98 1.00 -0.61 -1.00 1.01 -0.61 -0.51 -0.01 0.77 0.01
C17 -0.24 0.73 -1.67 -0.26 0.74 -1.68 0.30 -0.17 -0.35 0.00
H18 1.01 -2.40 -5.30 1.03 -2.42 -5.28 0.27 -0.12 0.23 0.01
H19 0.05 -3.52 -4.33 0.02 -3.52 -4.34 0.13 0.03 -0.17 0.00
H20 1.80 -3.78 -4.39 1.79 -3.77 -4.39 0.14 0.25 -0.14 0.00
H21 1.68 -0.18 -1.88 1.67 -0.16 -1.88 -0.23 0.01 0.13 0.00
H22 1.12 -2.27 -0.62 1.10 -2.28 -0.61 0.23 -0.35 -0.09 0.00
H23 -0.27 -1.80 1.31 -0.26 -1.79 1.31 0.12 0.02 -0.06 0.00
H24 -2.16 -0.16 0.75 -2.12 -0.15 0.77 1.13 0.28 0.01 0.02
H25 1.29 1.34 1.12 1.30 1.38 1.10 -0.18 0.05 0.22 0.00
H26 2.01 2.63 3.11 2.01 2.62 3.12 -0.97 -0.46 0.02 0.00
H27 -1.80 1.85 4.94 -1.80 1.87 4.92 0.84 -0.07 -0.95 0.01
H28 -2.49 0.62 2.89 -2.51 0.63 2.90 -0.46 -0.18 0.12 0.00
H29 -1.62 1.88 -0.60 -1.60 1.91 -0.59 0.04 0.17 -0.02 0.00
H30 -0.21 1.39 -2.53 -0.27 1.40 -2.53 -0.13 0.06 0.00 0.00

Sum of the work: 0.46 eV. Energy above the relaxed shape: 0.47 eV

## CC(=O)C[C@H](C(=O)O)c1ccc(C)cc1

atom x y z x0 y0 z0 Fx Fy Fz work
C1 -3.02 -3.37 0.12 -3.02 -3.37 0.12 0.01 0.00 0.02 0.00
C2 -2.68 -1.98 0.60 -2.68 -1.98 0.60 -0.05 0.03 0.04 0.00
O3 -3.46 -1.30 1.22 -3.46 -1.30 1.22 0.03 -0.03 -0.02 0.00
C4 -1.30 -1.47 0.25 -1.30 -1.47 0.25 0.00 -0.02 0.01 0.00
C5 -1.15 0.02 0.52 -1.15 0.02 0.52 -0.02 0.02 0.02 0.00
C6 -2.11 0.79 -0.35 -2.11 0.79 -0.35 -0.01 0.02 -0.03 0.00
O7 -2.54 0.41 -1.42 -2.54 0.41 -1.42 0.01 0.00 0.03 0.00
O8 -2.42 1.98 0.17 -2.42 1.98 0.17 0.01 -0.02 -0.02 0.00
C9 0.26 0.50 0.25 0.26 0.50 0.25 -0.20 -0.31 -1.48 0.00
C10 0.79 0.47 -1.04 0.79 0.47 -1.04 -1.09 -0.16 1.30 0.00
C11 2.09 0.90 -1.28 2.09 0.90 -1.28 -0.32 -0.97 -4.85 0.00
C12 3.01 1.36 -0.50 2.90 1.36 -0.24 -4.42 0.19 11.02 1.68
C13 4.30 1.85 -0.51 4.30 1.85 -0.51 3.62 1.07 -2.20 0.00
C14 2.37 1.39 1.05 2.37 1.39 1.05 0.39 -0.31 -3.03 0.00
C15 1.06 0.97 1.29 1.06 0.97 1.29 1.70 0.62 0.16 0.00
H16 -2.22 -4.07 0.35 -2.22 -4.07 0.35 0.01 0.00 0.00 0.00
H17 -3.13 -3.35 -0.96 -3.13 -3.35 -0.96 0.00 0.00 -0.02 0.00
H18 -3.95 -3.70 0.57 -3.95 -3.70 0.57 -0.01 0.00 0.00 0.00
H19 -0.57 -2.03 0.84 -0.57 -2.03 0.84 0.00 0.00 0.00 0.00
H20 -1.09 -1.70 -0.80 -1.09 -1.70 -0.80 0.01 0.00 -0.01 0.00
H21 -1.40 0.23 1.55 -1.40 0.23 1.55 0.00 -0.01 -0.02 0.00
H22 -3.01 2.42 -0.46 -3.01 2.42 -0.46 0.01 -0.01 0.01 0.00
H23 0.18 0.12 -1.87 0.18 0.12 -1.87 0.09 0.04 0.01 0.00
H24 2.49 0.87 -2.29 2.49 0.87 -2.29 -0.59 -0.35 -0.77 0.00
H25 4.93 1.72 0.37 4.93 1.72 0.37 -0.46 -0.23 0.11 0.00
H26 4.29 2.91 -0.75 4.29 2.91 -0.75 0.19 0.06 -0.02 0.00
H27 4.75 1.32 -1.34 4.75 1.32 -1.34 0.93 0.33 -0.22 0.00
H28 2.97 1.74 1.87 2.97 1.74 1.87 0.14 0.01 -0.12 0.00
H29 0.66 1.00 2.29 0.66 1.00 2.29 0.02 0.01 0.07 0.00

Sum of the work: 1.68 eV. Energy above the relaxed shape: 1.90 eV

## ClC#CC[C@H]1CO1

atom x y z x0 y0 z0 Fx Fy Fz work
Cl1 -3.24 2.28 1.32 -3.27 2.30 1.30 -2.60 1.86 0.25 0.06
C2 -1.99 1.35 1.23 -1.95 1.34 1.17 3.97 -2.93 -0.46 0.11
C3 -1.01 0.62 1.12 -0.97 0.64 1.08 0.04 0.81 -0.06 0.01
C4 0.26 -0.16 0.94 0.20 -0.22 0.94 -3.41 -3.63 0.27 0.21
C5 0.26 -0.87 -0.47 0.28 -0.82 -0.44 4.63 3.74 2.95 0.18
C6 1.01 -0.16 -1.47 1.06 -0.19 -1.49 1.00 -2.09 -0.72 0.06
O7 1.57 -1.40 -0.81 1.55 -1.35 -0.81 -1.42 1.01 -0.15 0.04
H8 1.15 0.36 1.09 1.11 0.35 1.12 0.96 0.74 0.21 -0.02
H9 0.16 -1.07 1.68 0.16 -1.01 1.68 0.55 1.83 -1.03 0.05
H10 -0.52 -1.38 -0.76 -0.57 -1.44 -0.73 -3.75 -2.67 -1.04 0.16
H11 1.62 0.67 -1.27 1.60 0.73 -1.27 0.20 1.01 0.33 0.03
H12 0.81 -0.40 -2.49 0.80 -0.35 -2.53 -0.17 0.31 -0.55 0.02

Sum of the work: 0.91 eV. Energy above the relaxed shape: 0.84 eV